**Electron affinities of radicals (computed, gas phase, 298.15 K, from a machine-learned potential, ±2 kJ/mol)**

radical	anion	electron affinity (kJ/mol)
N#Cc1ccnc(C([NH])=O)c1	N#Cc1ccnc(C([NH-])=O)c1	327.4